Distorted molecules, computed positions (Å), displacements from the relaxed shape (Å), forces (meV/Å, ±9) and work on the way back, half of force times distance (meV). Atoms in the order of the SMILES, hydrogens last

CC(C)[C@@](N)(O)C[C@@H]1CO1

{"atoms": ["C", "C", "C", "C", "N", "O", "C", "C", "C", "O", "H", "H", "H", "H", "H", "H", "H", "H", "H", "H", "H", "H", "H", "H", "H"],
 "positions": [[-2.382, -0.269, 0.9], [-0.97, 0.689, 0.937], [-1.406, 1.944, 0.619], [0.231, 0.151, 0.579], [0.978, 1.245, 0.756], [0.44, -0.955, 1.421], [0.186, -0.444, -0.953], [1.548, -0.571, -1.3], [1.939, -1.901, -1.962], [2.415, -1.705, -0.66], [-1.858, -1.18, 1.378], [-3.196, -0.183, 1.52], [-2.393, -0.444, -0.115], [-0.985, 1.061, 2.154], [-2.54, 2.367, 0.815], [-1.898, 1.924, -0.579], [-0.642, 2.579, 0.395], [1.345, 1.533, 1.65], [2.207, 0.887, 0.604], [1.349, -1.476, 0.987], [-0.225, 0.531, -1.588], [-0.487, -1.135, -1.046], [2.169, 0.27, -1.59], [2.776, -2.107, -2.824], [1.145, -2.659, -2.32]],
 "displacements": [[-0.157, 0.07, -0.044], [0.139, -0.003, -0.123], [0.101, -0.044, 0.255], [-0.013, 0.01, -0.01], [-0.272, 0.067, 0.016], [-0.061, 0.033, -0.003], [-0.038, -0.128, -0.077], [-0.051, 0.044, 0.101], [0.002, -0.003, 0.047], [0.071, -0.09, 0.006], [0.087, 0.099, -0.036], [-0.07, -0.22, 0.094], [0.08, 0.087, -0.013], [-0.027, 0.16, 0.03], [-0.146, -0.038, -0.027], [-0.137, 0.115, 0.103], [0.07, -0.15, -0.003], [0.131, 0.011, -0.042], [0.035, 0.113, -0.022], [0.125, 0.005, -0.034], [-0.011, 0.067, -0.09], [-0.085, 0.071, -0.1], [-0.037, 0.029, 0.08], [0.025, -0.147, -0.105], [-0.02, -0.007, -0.222]],
 "forces": [[7352.0, -2187.0, 1590.0], [-10243.0, -1443.0, 8697.0], [-7179.0, 4464.0, -7443.0], [22.0, -4698.0, -1643.0], [10953.0, 1613.0, -1827.0], [4515.0, -2668.0, -1456.0], [1441.0, 9519.0, 2063.0], [3580.0, -3993.0, -3348.0], [1028.0, -487.0, -3375.0], [-1588.0, 741.0, 98.0], [-1099.0, 638.0, -1002.0], [-1933.0, 1503.0, 796.0], [-1410.0, -460.0, -2122.0], [964.0, -2216.0, -2008.0], [3294.0, -994.0, 1160.0], [1492.0, -296.0, 1615.0], [1438.0, 2696.0, 333.0], [-1718.0, -230.0, 1146.0], [-3935.0, 1044.0, -492.0], [-3690.0, 1986.0, 1754.0], [979.0, -2394.0, 1300.0], [-3204.0, -4456.0, -333.0], [-229.0, -92.0, 437.0], [-1521.0, 1337.0, 2270.0], [695.0, 1070.0, 1787.0]],
 "work": [[689.0], [1245.0], [1410.0], [15.0], [1450.0], [180.0], [716.0], [348.0], [78.0], [89.0], [-2.0], [60.0], [63.0], [220.0], [237.0], [36.0], [152.0], [138.0], [4.0], [255.0], [144.0], [5.0], [-20.0], [236.0], [209.0]]}

Sum of the work: 7959 meV. Energy above the relaxed shape: 8746 meV

CC(=O)/C=C/OCS

{"atoms": ["C", "C", "O", "C", "C", "O", "C", "S", "H", "H", "H", "H", "H", "H", "H", "H"],
 "positions": [[-0.832, 0.222, 2.693], [0.333, 0.526, 1.742], [1.306, 1.126, 2.11], [0.201, 0.003, 0.385], [1.153, 0.314, -0.473], [1.26, -0.041, -1.808], [0.139, -0.852, -2.33], [-1.366, 0.082, -2.603], [-0.608, 0.648, 3.696], [-1.711, 0.664, 2.304], [-0.937, -0.848, 2.764], [-0.687, -0.496, 0.148], [2.003, 0.871, -0.195], [-0.06, -1.616, -1.662], [0.578, -1.285, -3.241], [-0.885, 0.674, -3.77]],
 "displacements": [[-0.035, -0.013, -0.014], [-0.02, -0.003, -0.037], [-0.031, -0.011, -0.046], [0.002, -0.033, -0.009], [-0.018, 0.015, 0.019], [0.018, 0.023, -0.024], [-0.044, -0.008, -0.029], [-0.025, 0.011, 0.015], [-0.019, 0.01, 0.003], [0.002, -0.011, -0.008], [0.02, -0.006, -0.007], [0.016, 0.003, 0.009], [-0.035, 0.002, -0.005], [0.012, 0.032, -0.052], [0.022, -0.02, -0.014], [0.021, 0.002, -0.041]],
 "forces": [[1684.0, 517.0, 659.0], [-1001.0, -607.0, 764.0], [932.0, 708.0, 463.0], [30.0, 485.0, 552.0], [324.0, -836.0, -2631.0], [-1360.0, -367.0, 942.0], [2011.0, 1816.0, -1064.0], [680.0, 478.0, -1370.0], [-142.0, -328.0, -762.0], [-1029.0, 273.0, -353.0], [-241.0, -367.0, 30.0], [-1011.0, -731.0, -435.0], [736.0, 586.0, 416.0], [-486.0, -1486.0, 1413.0], [-519.0, 329.0, 263.0], [-609.0, -470.0, 1114.0]],
 "work": [[37.0], [3.0], [29.0], [10.0], [34.0], [28.0], [36.0], [16.0], [1.0], [1.0], [1.0], [11.0], [13.0], [63.0], [11.0], [30.0]]}

Sum of the work: 327 meV. Energy above the relaxed shape: 328 meV